Heats of reaction, calculated (isolated molecules, 298.15 K, ±0.6 kcal/mol)

reaction: heat of reaction (kcal/mol)
- NCC=O + C = CC=O + CN: 4.5
- NCC=O + CN = CN=CCN + O: -4.7
- CSc1cncs1 + ClCl = ClCSc1cncs1 + Cl: -26.7
- CSc1cncs1 + OO = CS(=O)c1cncs1 + O: -47.9
- O=C(O)C(CO)CO + CN = CNC(=O)C(CO)CO + O: -6.8
- O=C(O)C(CO)CO + C = CC(CO)CO + O=CO: 11.2
- C=CC1CCSCS1 + OO = C=CC1CCS(=O)CS1 + O: -52.4
- C=CC1CCSCS1 + ClCl = C=CC1(Cl)CCSCS1 + Cl: -29.9
- CC#CCBC(N)=O + O = CC#CCBC(=O)O + N: 2.7
- CC#CCBC(N)=O + C = C#CCBC(N)=O + CC: 7.2
- NC1CN1C=O + OO = NC1CN1C(=O)O + O: -84.2
- NC1CN1C=O + ClCl = NC1C(Cl)N1C=O + Cl: -28.4
- CN(C)C1CS1 + ClCl = CN(C)C1(Cl)CS1 + Cl: -28.9
- CN(C)C1CS1 + OO = CN(C)C1CS1=O + O: -47.7
- N#Cc1cocc1Br + O[N+](=O)[O-] = N#Cc1coc([N+](=O)[O-])c1Br + O: -19.7
- N#Cc1cocc1Br + ClCl = N#Cc1c(Br)coc1Cl + Cl: -25.2
- Sc1cnccc1Br + ClCl = Sc1cncc(Cl)c1Br + Cl: -26.4
- Sc1cnccc1Br + O[N+](=O)[O-] = O=[N+]([O-])c1cc(Br)c(S)cn1 + O: -27.5
- c1ncc(C2CC2)o1 + [H][H] = CCCc1cnco1: -36.6
- c1ncc(C2CC2)o1 + ClCl = Clc1ncoc1C1CC1 + Cl: -26.2
- NCC(N)C(=O)NCO + ClCl = NCC(N)C(=O)NC(O)Cl + Cl: -31.2
- NCC(N)C(=O)NCO + C = CC(=O)NCO + NCCN: 8.3
- C=C(C)PC + Br = CPC(C)CBr: -15.8
- C=C(C)PC + O = CPC(C)CO: -7.1